Calculated geometry (gas phase, Å, at the energy minimum)

NCCNS(=O)(=O)c1cccc(C(=O)O)c1, C9H12N2O4S

28
C9H12N2O4S
O 2.4836 -0.2700 1.8750
S 2.1635 -0.3807 0.4915
C -1.9331 2.5658 1.6973
C 0.1922 2.5668 -1.4351
H -0.0305 0.7531 1.9788
C 0.0664 -3.4422 -0.8471
H -0.3102 -3.7419 -1.8291
C 1.1078 1.5657 -1.1257
C -0.8029 2.9071 -0.5285
N 1.3362 -1.7665 0.3221
H 1.6210 -2.2053 -1.6907
O 3.1630 -0.3609 -0.5265
C 0.7976 -2.1204 -0.9853
N -0.9743 -3.3119 0.1719
H -1.3014 -4.2181 0.4731
C 0.0308 1.2453 1.0179
H 0.2594 3.0826 -2.3818
H -1.7753 -2.8156 -0.1956
C -0.8839 2.2436 0.6970
O -2.0872 1.9812 2.7383
H 0.7733 -4.1999 -0.5123
H -3.3560 3.7164 2.0325
H -1.5153 3.6839 -0.7613
O -2.7177 3.5950 1.3190
H 1.8974 1.2932 -1.8108
C 1.0202 0.9141 0.1003
H 0.6707 -1.9263 1.0711
H 0.1049 -1.3540 -1.3561

Rotational constants (GHz): 0.666, 0.298, 0.263

CN(CC#N)C(=O)CC1CCC1, C9H14N2O

26
C9H14N2O
C 1.7519 3.1400 0.8661
H -0.0538 2.9892 -0.5145
C -1.0600 -2.5367 0.5713
N -1.3303 -3.8219 -2.9085
C -0.5917 -0.3935 -0.6198
H -3.2410 -2.2144 -0.9989
O -0.7753 0.3239 -1.5870
H 0.0396 -0.0633 1.4017
C 2.2520 1.7007 1.1222
H -0.2949 2.4250 1.1515
C -1.7699 -2.9520 -2.2870
H 1.2005 -0.9250 0.4103
H 2.0049 1.3780 2.1351
H -0.4195 -3.3106 0.1419
H 3.2958 1.4704 0.9197
C -2.3050 -1.8717 -1.4391
C 0.4313 2.5332 0.3434
H 2.3121 3.6130 0.0614
C 0.4855 -0.0969 0.4039
H -0.5692 -2.1093 1.4376
C 1.1887 1.2084 0.1155
N -1.3761 -1.5025 -0.3957
H -2.4918 -0.9956 -2.0540
H 1.5994 1.1946 -0.8936
H 1.7036 3.8198 1.7131
H -1.9868 -3.0026 0.9032

Rotational constants (GHz): 2.478, 0.405, 0.387

C[Si](C)(C)[C@H]1CCN[C@H]([Si](C)(C)C)C[C@@H]1[N+](=O)[O-], C12H28N2O2Si2

46
C12H28N2O2Si2
Si 1.6703 0.2629 2.1824
H 3.9298 0.6460 3.1025
H 0.6357 -2.4495 -3.2855
C -1.2231 -0.2613 0.3328
H -0.9884 -1.1541 0.9202
H 2.6074 -1.0476 0.2650
H -2.4571 0.4827 -3.4488
O -1.9539 3.0110 1.6717
Si -1.3722 -1.4067 -2.2759
H 1.2796 -1.9256 1.0318
H -1.1839 -3.5443 -1.0192
C 2.1326 -1.2733 1.2196
H 3.7341 1.5076 1.5801
C -2.0025 -2.9707 -1.4584
H 0.6062 0.5676 4.4117
H 1.6087 -0.8819 4.3730
H -2.3001 -0.3014 0.1553
C -0.1950 -1.8446 -3.6536
H 1.4699 2.2657 -1.8767
H 1.8990 0.7939 -1.0328
H -3.4728 -0.0837 -2.1241
H 3.0213 2.1569 3.0569
H 0.2172 -0.9380 -4.0964
H -2.7224 -2.7545 -0.6678
C -2.8097 -0.4082 -2.9277
H 0.2389 3.1244 0.0178
C 0.9004 -0.2843 3.7968
C 1.1157 1.5492 -1.1325
C 3.2302 1.2369 2.5091
H -3.4005 -0.9949 -3.6332
H 0.0145 -0.9013 3.6334
H -2.4987 -3.6133 -2.1877
O -2.4564 2.0829 -0.2142
H 0.3702 2.2023 2.2168
C -0.4466 -0.3587 -0.9990
H -0.6979 -2.4123 -4.4380
H -1.3493 0.6866 2.2446
H 1.8854 2.7608 0.4529
C 0.4434 1.4793 1.3927
N -0.0574 0.8804 -1.6740
H -0.8423 1.5153 -1.7359
H 0.4913 -0.8853 -0.8019
H 2.8510 -1.8401 1.8167
C -0.9762 0.9300 1.2491
C 0.9331 2.2938 0.1868
N -1.8794 2.0997 0.8638

Rotational constants (GHz): 0.466, 0.250, 0.210

C[Si](C)(C)[C@H]1C[C@H]([N+](=O)[O-])[C@@H]([Si](C)(C)C)CCN1, C12H28N2O2Si2

46
C12H28N2O2Si2
H -1.0150 1.0124 0.9999
Si -2.9277 -0.4148 1.5285
H 1.0131 1.3159 -0.3432
H 4.9719 1.8855 -1.7565
H 2.7906 -1.6803 -2.7666
C -4.1703 0.2325 0.2939
N -1.5619 0.6186 -1.4352
H -0.5320 -0.7626 2.8747
H -4.1986 0.2731 3.5314
H -5.1829 0.0633 0.6642
C -3.1409 -2.2633 1.7211
H 4.7477 1.1008 -0.2020
C -0.1251 -0.7320 1.8606
H 3.9286 -1.6163 -1.4214
C -0.9773 -0.4510 -0.5328
C 3.5529 -1.0663 -2.2851
H -3.0268 1.5099 3.0834
C 0.4642 -0.6610 -1.0113
C 1.2052 0.0107 1.9510
C -3.1802 0.4335 3.1737
H 1.7220 2.4596 -2.9148
H -4.0897 -0.2643 -0.6743
N 2.0587 -0.1683 0.7826
H -2.5004 0.0601 3.9401
H 3.8322 2.5604 -0.5953
H 1.7612 -0.3627 2.8128
H 0.9803 1.0725 2.1374
H 2.8657 1.6587 -3.9927
C 1.5003 0.3345 -0.4785
O -2.0438 0.2354 -2.4914
H 4.3745 -0.9434 -2.9924
C 4.2259 1.6278 -1.0028
H -1.5547 -1.3328 -0.8101
Si 2.8676 0.5896 -1.7624
C 2.1181 1.4888 -3.2163
H -2.9880 -2.7862 0.7753
H -4.1498 -2.4988 2.0639
H 0.0518 -1.7717 1.5747
H 0.4315 -0.6785 -2.1041
H -4.0480 1.3039 0.1291
H 2.9398 0.2919 0.9719
O -1.4700 1.7901 -1.1007
H 1.2998 0.9248 -3.6665
C -1.1623 -0.0694 0.9342
H -2.4392 -2.6750 2.4480
H 0.7807 -1.6555 -0.6957

Rotational constants (GHz): 0.604, 0.206, 0.178

N#CCC(=O)[C@H](O)C(=O)O, C5H5NO4

15
C5H5NO4
O -1.4534 1.0875 -1.1618
H -0.0596 2.2501 -1.7730
H 0.5079 -2.6217 0.5107
C 0.5381 -1.5544 0.7131
C -0.3271 -0.8496 -0.3133
O -0.8628 -1.4420 -1.2184
C -0.5241 0.6593 -0.2070
N -0.3327 -1.0422 3.1258
O 0.8290 2.2630 -1.3790
H 1.5583 -1.1798 0.6200
C 0.0721 -1.2786 2.0696
O 1.7775 1.1339 0.2921
H -0.8668 0.8992 0.8029
H -1.6810 0.3035 -1.6854
C 0.8246 1.3718 -0.3963

Rotational constants (GHz): 1.906, 1.037, 0.830